## Conformers of CC(C)(C)C/C=N\CC(C)(C)C, calculated (isolated molecules, atoms numbered as in the SMILES, hydrogens last, ±0.4 kJ/mol)

| conformer | shape | relative energy (kJ/mol) |
| --- | --- | --- |
| 1 | C1-C2-C5-C6 65°; C2-C5-C6-N7 -109°; C6-N7-C8-C9 159°; N7-C8-C9-C10 -60° | 0.0 |
| 2 | C1-C2-C5-C6 -177°; C2-C5-C6-N7 -111°; C6-N7-C8-C9 175°; N7-C8-C9-C10 60° | 0.4 |
| 3 | C1-C2-C5-C6 65°; C2-C5-C6-N7 -102°; C6-N7-C8-C9 -117°; N7-C8-C9-C10 63° | 1.3 |